Calculated positions (Å) and forces (eV/Å, ±0.009), distorted molecules. Atoms in the order of the SMILES, hydrogens last

Cc1ccc(C[C@@H](O)C=O)cc1:

Energy above the relaxed shape: 9.84 eV

Positions:
C1 -0.05 2.40 2.97
C2 0.26 1.34 1.74
C3 -0.73 0.32 1.84
C4 -0.62 -0.74 0.82
C5 0.61 -0.60 -0.09
C6 0.59 -1.55 -1.20
C7 -0.04 -1.00 -2.42
O8 0.20 -1.94 -3.43
C9 -1.69 -0.95 -2.38
O10 -2.22 -1.48 -3.18
C11 1.17 0.54 -0.04
C12 1.19 1.48 1.11
H13 1.00 2.57 3.55
H14 -0.30 3.38 2.84
H15 -0.40 1.76 4.01
H16 -1.15 -0.15 2.98
H17 -1.07 -1.73 1.30
H18 1.60 -1.70 -1.50
H19 0.04 -2.55 -0.72
H20 0.41 -0.05 -2.55
H21 -0.61 -2.15 -4.28
H22 -2.02 -0.22 -1.38
H23 2.00 0.68 -0.69
H24 1.89 2.30 0.97

Forces:
C1 4.66 -5.36 4.46
C2 -18.77 1.67 17.49
C3 0.35 -5.50 -0.48
C4 1.20 0.64 4.68
C5 -7.54 -3.31 1.50
C6 -0.69 -3.07 1.81
C7 -3.53 -1.96 -1.01
O8 -1.46 -1.32 -4.18
C9 7.88 7.32 9.84
O10 -6.73 -4.74 -7.09
C11 5.52 4.27 1.01
C12 15.09 0.84 -15.41
H13 -1.48 -0.23 -1.75
H14 -1.80 2.23 -0.69
H15 -0.30 2.10 -3.22
H16 0.78 2.23 -3.71
H17 0.88 1.81 -2.14
H18 0.86 -0.99 -0.20
H19 1.64 2.20 -1.87
H20 0.07 1.25 -0.82
H21 3.19 1.75 4.48
H22 -0.19 -1.96 -2.53
H23 0.47 0.22 -0.91
H24 -0.13 -0.08 0.72

CCC[C@@H](CN)OC:

Energy above the relaxed shape: 8.48 eV

Positions:
C1 -1.49 1.81 1.98
C2 -1.22 0.99 0.79
C3 -0.22 0.09 1.13
C4 0.62 -0.84 -0.29
C5 -0.69 -1.60 -1.08
N6 0.21 -2.52 -1.80
O7 0.84 0.17 -1.12
C8 2.17 0.69 -0.92
H9 -0.68 2.55 2.03
H10 -1.70 1.29 2.81
H11 -2.52 2.52 1.64
H12 -2.04 0.22 0.61
H13 -1.02 1.69 -0.15
H14 0.77 0.68 1.43
H15 -0.41 -0.82 1.77
H16 1.25 -1.36 0.22
H17 -0.99 -2.16 -0.12
H18 -1.26 -0.67 -1.08
H19 -0.72 -3.03 -2.56
H20 0.56 -1.71 -2.59
H21 2.90 1.38 -1.76
H22 2.24 1.20 -0.05
H23 3.03 0.03 -0.69

Forces:
C1 -2.96 5.42 -4.14
C2 -3.66 0.47 -2.72
C3 8.69 -4.22 -0.54
C4 -11.15 3.87 0.47
C5 4.63 -0.79 7.90
N6 -4.75 1.91 -7.50
O7 4.81 2.14 -2.90
C8 3.36 0.72 -3.11
H9 -0.23 -0.29 0.71
H10 -0.50 -1.54 2.92
H11 2.68 -1.77 1.43
H12 -0.18 1.73 -0.35
H13 -0.26 -1.74 1.69
H14 -1.89 -1.35 0.23
H15 -0.21 1.54 -0.02
H16 4.61 -3.27 2.13
H17 -0.56 0.42 -1.72
H18 -0.56 -0.47 -2.21
H19 3.69 1.14 2.15
H20 -0.50 -3.09 2.09
H21 -3.40 -1.71 1.61
H22 -0.62 2.33 2.43
H23 -1.05 -1.43 -0.55

CC(C)(C)COC(=O)Cc1ccc(C#N)cc1:

Energy above the relaxed shape: 2.20 eV

Positions:
C1 -2.34 0.88 0.20
C2 -1.37 1.23 1.32
C3 -0.04 1.70 0.74
C4 -1.96 2.34 2.20
C5 -1.16 0.02 2.23
O6 -1.01 -1.01 1.45
C7 0.68 -1.35 1.65
O8 1.42 -0.79 2.42
C9 1.13 -2.41 0.67
C10 1.29 -1.77 -0.69
C11 0.25 -1.81 -1.62
C12 0.37 -1.16 -2.84
C13 1.55 -0.46 -3.14
C14 1.68 0.21 -4.39
N15 1.78 0.76 -5.41
C16 2.59 -0.43 -2.21
C17 2.46 -1.08 -1.00
H18 -3.30 0.57 0.59
H19 -2.50 1.75 -0.44
H20 -1.94 0.08 -0.42
H21 0.68 1.91 1.53
H22 -0.19 2.60 0.15
H23 0.39 0.94 0.08
H24 -1.29 2.61 3.01
H25 -2.15 3.23 1.60
H26 -2.91 2.02 2.63
H27 -0.49 0.26 3.05
H28 -2.12 -0.32 2.62
H29 2.07 -2.82 1.02
H30 0.38 -3.20 0.63
H31 -0.66 -2.34 -1.38
H32 -0.43 -1.18 -3.56
H33 3.50 0.11 -2.45
H34 3.26 -1.04 -0.27

Forces:
C1 0.02 0.07 -0.01
C2 -0.22 0.89 0.56
C3 -0.06 -0.07 0.01
C4 0.00 0.21 -0.19
C5 -3.61 3.04 1.15
O6 7.68 -5.20 -1.49
C7 -0.65 0.35 0.02
O8 -2.33 -0.65 -1.28
C9 -0.57 0.08 -0.05
C10 -0.02 0.12 -0.10
C11 0.00 -0.02 0.04
C12 0.01 -0.01 0.00
C13 -0.02 -0.01 -0.01
C14 0.00 0.02 -0.01
N15 0.00 -0.02 0.03
C16 0.05 0.01 -0.02
C17 -0.05 -0.02 0.04
H18 0.02 -0.01 0.00
H19 -0.01 0.04 0.02
H20 -0.04 0.05 0.01
H21 0.02 0.04 0.02
H22 0.03 0.02 -0.03
H23 0.01 -0.02 -0.03
H24 0.02 0.01 0.02
H25 -0.01 0.09 0.04
H26 0.02 -0.03 -0.01
H27 0.48 -0.48 -0.11
H28 -0.71 1.39 1.24
H29 -0.01 0.04 0.08
H30 -0.02 0.05 0.03
H31 -0.02 0.01 0.01
H32 0.01 0.00 0.01
H33 -0.02 -0.01 0.00
H34 0.03 0.01 0.00